**Effects of one substituent, computed (gas phase, 298.15 K, ±0.5 kcal/mol)**

**Bond dissociation enthalpy**

substituent: molecule, product, bond dissociation enthalpy (kcal/mol)
4-aminophenyl: CCC(O)(Cc1ccc(N)cc1)OC, CCC(O)([CH]c1ccc(N)cc1)OC + [H], 89.6
4-chlorophenyl: CCC(O)(Cc1ccc(Cl)cc1)OC, CCC(O)([CH]c1ccc(Cl)cc1)OC + [H], 90.9
cyclopropyl: CCC(O)(CC1CC1)OC, CCC(O)([CH]C1CC1)OC + [H], 98.1
silyl: CCC(O)(C[SiH3])OC, CCC(O)([CH][SiH3])OC + [H], 98.2
trifluoromethyl: CCC(O)(CC(F)(F)F)OC, CCC(O)([CH]C(F)(F)F)OC + [H], 103.3

methylsulfonyl: CS(=O)(=O)CCCCO[N+](=O)[O-], CS(=O)(=O)C[CH]CCO[N+](=O)[O-] + [H], 98.1
aminomethyl: NCCCCCO[N+](=O)[O-], NCC[CH]CCO[N+](=O)[O-] + [H], 98.9
isopropyl: CC(C)CCCCO[N+](=O)[O-], CC(C)C[CH]CCO[N+](=O)[O-] + [H], 99.0
H: CCCCO[N+](=O)[O-], C[CH]CCO[N+](=O)[O-] + [H], 99.1
acetyl: CC(=O)CCCCO[N+](=O)[O-], CC(=O)C[CH]CCO[N+](=O)[O-] + [H], 99.4

**Deprotonation enthalpy**

substituent: molecule, product, deprotonation enthalpy (kcal/mol)
methylsulfonyl: CS(=O)(=O)CC(=O)OCC(F)(F)F, CS(=O)(=O)[CH-]C(=O)OCC(F)(F)F, 332.8
4-aminophenyl: Nc1ccc(CC(=O)OCC(F)(F)F)cc1, Nc1ccc([CH-]C(=O)OCC(F)(F)F)cc1, 348.0
acetoxy: CC(=O)OCC(=O)OCC(F)(F)F, CC(=O)O[CH-]C(=O)OCC(F)(F)F, 354.5
amino: NCC(=O)OCC(F)(F)F, N[CH-]C(=O)OCC(F)(F)F, 361.3
methyl: CCC(=O)OCC(F)(F)F, C[CH-]C(=O)OCC(F)(F)F, 362.7